Tautomeric equilibria, calculated (gas phase, 298.15 K, ±0.5 kcal/mol)

{"tautomer_a": "N=c1ncc(F)c[nH]1", "tautomer_b": "Nc1ncc(F)cn1", "delta_h_a_to_b_kcal_per_mol": -20.0, "delta_g_a_to_b_kcal_per_mol": -19.6, "b_at_equilibrium": ">99"}
{"tautomer_a": "OC(O)=C1C=NC(=S)N=C1", "tautomer_b": "O=C(O)c1cnc(S)nc1", "delta_h_a_to_b_kcal_per_mol": -42.2, "delta_g_a_to_b_kcal_per_mol": -42.1, "b_at_equilibrium": ">99"}
{"tautomer_a": "O=C(O)c1cnc(=S)[nH]c1", "tautomer_b": "O=C(O)c1cnc(S)nc1", "delta_h_a_to_b_kcal_per_mol": -6.0, "delta_g_a_to_b_kcal_per_mol": -6.1, "b_at_equilibrium": ">99"}
{"tautomer_a": "O=C(O)C1C=NC(=S)N=C1", "tautomer_b": "O=C(O)c1cnc(S)nc1", "delta_h_a_to_b_kcal_per_mol": -33.1, "delta_g_a_to_b_kcal_per_mol": -33.1, "b_at_equilibrium": ">99"}
{"tautomer_a": "OC(O)=c1ncc(=C2CC2)cn1", "tautomer_b": "O=C(O)c1ncc(C2CC2)cn1", "delta_h_a_to_b_kcal_per_mol": -37.1, "delta_g_a_to_b_kcal_per_mol": -37.4, "b_at_equilibrium": ">99"}
{"tautomer_a": "O=C(O)C1N=CC(=S)C=N1", "tautomer_b": "O=C(O)c1ncc(S)cn1", "delta_h_a_to_b_kcal_per_mol": -27.1, "delta_g_a_to_b_kcal_per_mol": -27.3, "b_at_equilibrium": ">99"}
{"tautomer_a": "O=C(O)C1=NCC(=S)C=N1", "tautomer_b": "O=C(O)c1ncc(S)cn1", "delta_h_a_to_b_kcal_per_mol": -27.2, "delta_g_a_to_b_kcal_per_mol": -27.4, "b_at_equilibrium": ">99"}
{"tautomer_a": "OC(O)=C1N=CC(=S)C=N1", "tautomer_b": "O=C(O)c1ncc(S)cn1", "delta_h_a_to_b_kcal_per_mol": -17.9, "delta_g_a_to_b_kcal_per_mol": -19.4, "b_at_equilibrium": ">99"}
{"tautomer_a": "O=CC1=CNC(=Cc2ccccc2)N=C1", "tautomer_b": "O=Cc1cnc(Cc2ccccc2)nc1", "delta_h_a_to_b_kcal_per_mol": -14.3, "delta_g_a_to_b_kcal_per_mol": -14.5, "b_at_equilibrium": ">99"}
{"tautomer_a": "O=CC1C=NC(=Cc2ccccc2)N=C1", "tautomer_b": "O=Cc1cnc(Cc2ccccc2)nc1", "delta_h_a_to_b_kcal_per_mol": -27.9, "delta_g_a_to_b_kcal_per_mol": -27.8, "b_at_equilibrium": ">99"}
{"tautomer_a": "OC=c1cnc(=Cc2ccccc2)nc1", "tautomer_b": "O=Cc1cnc(Cc2ccccc2)nc1", "delta_h_a_to_b_kcal_per_mol": -23.4, "delta_g_a_to_b_kcal_per_mol": -23.6, "b_at_equilibrium": ">99"}
{"tautomer_a": "O=C1N=CC(=CO)C=N1", "tautomer_b": "O=Cc1cnc(O)nc1", "delta_h_a_to_b_kcal_per_mol": -26.1, "delta_g_a_to_b_kcal_per_mol": -25.7, "b_at_equilibrium": ">99"}
{"tautomer_a": "O=CC1C=NC(=O)N=C1", "tautomer_b": "O=Cc1cnc(O)nc1", "delta_h_a_to_b_kcal_per_mol": -29.7, "delta_g_a_to_b_kcal_per_mol": -29.0, "b_at_equilibrium": ">99"}
{"tautomer_a": "O=Cc1cnc(=O)[nH]c1", "tautomer_b": "O=Cc1cnc(O)nc1", "delta_h_a_to_b_kcal_per_mol": -1.7, "delta_g_a_to_b_kcal_per_mol": -1.5, "b_at_equilibrium": 93}
{"tautomer_a": "OC=c1ncc(=C2CC2)cn1", "tautomer_b": "O=Cc1ncc(C2CC2)cn1", "delta_h_a_to_b_kcal_per_mol": -26.7, "delta_g_a_to_b_kcal_per_mol": -26.8, "b_at_equilibrium": ">99"}
{"tautomer_a": "O=CC1=NCC(=O)C=N1", "tautomer_b": "O=Cc1ncc(O)cn1", "delta_h_a_to_b_kcal_per_mol": -21.4, "delta_g_a_to_b_kcal_per_mol": -20.7, "b_at_equilibrium": ">99"}
{"tautomer_a": "O=CC1N=CC(=O)C=N1", "tautomer_b": "O=Cc1ncc(O)cn1", "delta_h_a_to_b_kcal_per_mol": -24.4, "delta_g_a_to_b_kcal_per_mol": -23.7, "b_at_equilibrium": ">99"}
{"tautomer_a": "O=C1C=NC(=CO)N=C1", "tautomer_b": "O=Cc1ncc(O)cn1", "delta_h_a_to_b_kcal_per_mol": -10.2, "delta_g_a_to_b_kcal_per_mol": -10.7, "b_at_equilibrium": ">99"}
{"tautomer_a": "[O-][N+](O)=C1C=NC(=S)N=C1", "tautomer_b": "O=[N+]([O-])c1cnc(S)nc1", "delta_h_a_to_b_kcal_per_mol": -29.7, "delta_g_a_to_b_kcal_per_mol": -29.7, "b_at_equilibrium": ">99"}
{"tautomer_a": "O=[N+]([O-])c1cnc(=S)[nH]c1", "tautomer_b": "O=[N+]([O-])c1cnc(S)nc1", "delta_h_a_to_b_kcal_per_mol": -7.1, "delta_g_a_to_b_kcal_per_mol": -7.3, "b_at_equilibrium": ">99"}
{"tautomer_a": "O=[N+]([O-])C1C=NC(=S)N=C1", "tautomer_b": "O=[N+]([O-])c1cnc(S)nc1", "delta_h_a_to_b_kcal_per_mol": -32.1, "delta_g_a_to_b_kcal_per_mol": -31.9, "b_at_equilibrium": ">99"}
{"tautomer_a": "O=C1C=NC([N+](=O)[O-])=NC1", "tautomer_b": "O=[N+]([O-])c1ncc(O)cn1", "delta_h_a_to_b_kcal_per_mol": -21.6, "delta_g_a_to_b_kcal_per_mol": -20.8, "b_at_equilibrium": ">99"}
{"tautomer_a": "OCC1=CNC(=Cc2ccccc2)N=C1", "tautomer_b": "OCc1cnc(Cc2ccccc2)nc1", "delta_h_a_to_b_kcal_per_mol": -18.4, "delta_g_a_to_b_kcal_per_mol": -18.6, "b_at_equilibrium": ">99"}
{"tautomer_a": "O=c1ncc(CO)c[nH]1", "tautomer_b": "OCc1cnc(O)nc1", "delta_h_a_to_b_kcal_per_mol": -2.8, "delta_g_a_to_b_kcal_per_mol": -2.6, "b_at_equilibrium": 99}